Computed reaction thermochemistry (isolated molecules, 298.15 K, ±0.8 kcal/mol):

| reaction | reaction enthalpy (kcal/mol) | ΔG (kcal/mol) |
| --- | --- | --- |
| CN(C)C(N)(O)Cc1cc(Cl)co1 + Cl (hydrogen chloride) → CN(C)C(N)(O)Cc1ccco1 + ClCl (chlorine) | 26.3 | 25.7 |
| Cc1cccc(O)c1 + Cc1cccc2nccnc12 → Oc1cccc(Cc2cccc3nccnc23)c1 + C (methane) | -2.6 | 1.2 |
| N#Cc1oc(-c2ccccc2)cc1Cl + Cl (hydrogen chloride) → N#Cc1ccc(-c2ccccc2)o1 + ClCl (chlorine) | 25.2 | 24.7 |
| O=NOc1cc([N+](=O)[O-])c(Cl)o1 + O (water) → O=NOc1ccc(Cl)o1 + O[N+](=O)[O-] (nitric acid) | 24.2 | 22.9 |
| CC(Cl)c1c[nH]c2cc(C#N)ccc12 + Cl (hydrogen chloride) → CCc1c[nH]c2cc(C#N)ccc12 + ClCl (chlorine) | 30.4 | 29.4 |
| Oc1ccnc(C(Cl)c2ccccc2)n1 + Cl (hydrogen chloride) → Oc1ccnc(Cc2ccccc2)n1 + ClCl (chlorine) | 26.6 | 25.9 |